Enthalpies of homolysis of CC(=O)CC=CC(=O)C[N+](=O)[O-], computed (gas phase, 298.15 K, from a machine-learned potential, ±0.5 kcal/mol):

bond  radicals formed                                        enthalpy of homolysis (kcal/mol)
C-N   [CH2]C(=O)C=CCC(C)=O + O=[N+][O-]                      51.5
C-C   acetyl radical, C[C]=O + [CH2]C=CC(=O)C[N+](=O)[O-]    64.9
C-C   CC(=O)CC=C[C]=O + [CH2][N+](=O)[O-]                    79.9
C-H   CC(=O)[CH]C=CC(=O)C[N+](=O)[O-] + hydrogen atom, [H]   81.1
C-C   methyl radical, [CH3] + O=[C]CC=CC(=O)C[N+](=O)[O-]    85.6
C-C   [CH2]C(C)=O + [CH]=CC(=O)C[N+](=O)[O-]                 95.7
C-H   CC(=O)CC=CC(=O)[CH][N+](=O)[O-] + hydrogen atom, [H]   96.4
C-H   [CH2]C(=O)CC=CC(=O)C[N+](=O)[O-] + hydrogen atom, [H]  96.8
C-C   [CH]=CCC(C)=O + O=[C]C[N+](=O)[O-]                     98.4
C-H   CC(=O)CC=[C]C(=O)C[N+](=O)[O-] + hydrogen atom, [H]    107.6
C-H   CC(=O)C[C]=CC(=O)C[N+](=O)[O-] + hydrogen atom, [H]    108.7